**Calculated bond lengths and angles (isolated molecules, atoms numbered as in the SMILES, hydrogens last)**

O/N=C(/CC(F)F)c1ccncc1:

bond     length (Å)
O1-N2    1.396
N2=C3    1.280
C3-C4    1.500
C4-C5    1.510
C5-F6    1.358
C5-F7    1.358
C3-C8    1.483
C8:C9    1.393
C9:C10   1.390
C10:N11  1.334
N11:C12  1.336
C12:C13  1.389
C13:C8   1.393
O1-H14   0.960
C4-H15   1.091
C4-H16   1.088
C5-H17   1.089
C9-H18   1.081
C10-H19  1.082
C12-H20  1.082
C13-H21  1.079

angle        value (degrees)
O1-N2-C3     112.4
N2-C3-C4     115.6
N2-C3-C8     125.5
C4-C3-C8     118.9
C3-C4-C5     111.9
C4-C5-F6     110.0
C4-C5-F7     109.3
F6-C5-F7     107.3
C3-C8-C9     120.5
C3-C8-C13    121.7
C9-C8-C13    117.8
C8-C9-C10    118.9
C9-C10-N11   123.8
C10-N11-C12  116.8

CCOc1nccc2ccc(C(C)=O)c(C)c12:

bond     length (Å)
C1-C2    1.508
C2-O3    1.434
O3-C4    1.341
C4:N5    1.304
N5:C6    1.359
C6:C7    1.359
C7:C8    1.419
C8:C9    1.410
C9:C10   1.365
C10:C11  1.414
C11-C12  1.498
C12-C13  1.513
C12=O14  1.214
C11:C15  1.394
C15-C16  1.507
C15:C17  1.432
C17:C4   1.447
C17:C8   1.418
C1-H18   1.089
C1-H19   1.088
C1-H20   1.088
C2-H21   1.089
C2-H22   1.089
C6-H23   1.081
C7-H24   1.080
C9-H25   1.081
C10-H26  1.080
C13-H27  1.091
C13-H28  1.086
C13-H29  1.088
C16-H30  1.085
C16-H31  1.082
C16-H32  1.088

angle        value (degrees)
C1-C2-O3     106.5
C2-O3-C4     116.9
O3-C4-N5     118.0
O3-C4-C17    117.2
N5-C4-C17    124.9
C4-N5-C6     118.6
N5-C6-C7     123.1
C6-C7-C8     119.0
C7-C8-C9     120.5
C7-C8-C17    119.8
C9-C8-C17    119.7
C8-C9-C10    119.8
C9-C10-C11   121.2
C10-C11-C12  116.5

CP(C)CC(=O)SCCC(=O)O:

bond     length (Å)
C1-P2    1.832
P2-C3    1.836
P2-C4    1.866
C4-C5    1.498
C5=O6    1.210
C5-S7    1.778
S7-C8    1.803
C8-C9    1.517
C9-C10   1.503
C10=O11  1.203
C10-O12  1.348
C1-H13   1.090
C1-H14   1.089
C1-H15   1.089
C3-H16   1.089
C3-H17   1.090
C3-H18   1.090
C4-H19   1.090
C4-H20   1.090
C8-H21   1.087
C8-H22   1.088
C9-H23   1.091
C9-H24   1.089
O12-H25  0.965

angle        value (degrees)
C1-P2-C3     99.4
C1-P2-C4     100.9
C3-P2-C4     101.5
P2-C4-C5     114.8
C4-C5-O6     124.2
C4-C5-S7     113.3
O6-C5-S7     122.4
C5-S7-C8     99.2
S7-C8-C9     112.2
C8-C9-C10    111.4
C9-C10-O11   125.7
C9-C10-O12   111.5
O11-C10-O12  122.7

CS(=O)(=O)CC[C@@H](Cl)c1ccccc1:

bond     length (Å)
C1-S2    1.766
S2=O3    1.434
S2=O4    1.437
S2-C5    1.779
C5-C6    1.528
C6-C7    1.528
C7-Cl8   1.800
C7-C9    1.504
C9:C10   1.393
C10:C11  1.393
C11:C12  1.389
C12:C13  1.393
C13:C14  1.388
C14:C9   1.396
C1-H15   1.088
C1-H16   1.086
C1-H17   1.086
C5-H18   1.090
C5-H19   1.090
C6-H20   1.090
C6-H21   1.091
C7-H22   1.085
C10-H23  1.082
C11-H24  1.081
C12-H25  1.081
C13-H26  1.081
C14-H27  1.082

angle       value (degrees)
C1-S2-O3    108.3
C1-S2-O4    107.7
C1-S2-C5    103.3
O3-S2-O4    119.6
O3-S2-C5    108.0
O4-S2-C5    108.7
S2-C5-C6    111.4
C5-C6-C7    113.6
C6-C7-Cl8   107.3
C6-C7-C9    112.9
Cl8-C7-C9   110.8
C7-C9-C10   119.4
C7-C9-C14   121.2
C10-C9-C14  119.4

COC(=O)[C@@H](C=O)CCO:

bond     length (Å)
C1-O2    1.435
O2-C3    1.338
C3=O4    1.205
C3-C5    1.516
C5-C6    1.523
C6=O7    1.204
C5-C8    1.517
C8-C9    1.519
C9-O10   1.418
C1-H11   1.086
C1-H12   1.083
C1-H13   1.086
C5-H14   1.096
C6-H15   1.102
C8-H16   1.090
C8-H17   1.091
C9-H18   1.090
C9-H19   1.093
O10-H20  0.961

angle      value (degrees)
C1-O2-C3   114.6
O2-C3-O4   123.7
O2-C3-C5   110.9
O4-C3-C5   125.3
C3-C5-C6   107.9
C3-C5-C8   112.8
C6-C5-C8   113.2
C5-C6-O7   123.7
C5-C8-C9   112.3
C8-C9-O10  113.2

CO/C(CCC(=O)O)=N/Cc1cccs1:

bond     length (Å)
C1-O2    1.426
O2-C3    1.349
C3-C4    1.506
C4-C5    1.538
C5-C6    1.504
C6=O7    1.204
C6-O8    1.344
C3=N9    1.267
N9-C10   1.455
C10-C11  1.499
C11:C12  1.366
C12:C13  1.424
C13:C14  1.366
C14:S15  1.715
S15:C11  1.721
C1-H16   1.085
C1-H17   1.087
C1-H18   1.087
C4-H19   1.090
C4-H20   1.087
C5-H21   1.087
C5-H22   1.086
O8-H23   0.969
C10-H24  1.093
C10-H25  1.090
C12-H26  1.080
C13-H27  1.079
C14-H28  1.077

angle        value (degrees)
C1-O2-C3     115.7
O2-C3-C4     109.2
O2-C3-N9     120.0
C4-C3-N9     130.7
C3-C4-C5     113.2
C4-C5-C6     110.8
C5-C6-O7     124.9
C5-C6-O8     111.9
O7-C6-O8     123.2
C3-N9-C10    120.6
N9-C10-C11   110.5
C10-C11-C12  127.9
C10-C11-S15  120.9
C12-C11-S15  111.1